Bond dissociation enthalpy by substituent, calculated (gas phase, 298.15 K, ±2 kJ/mol):

substituent,molecule,product,bond dissociation enthalpy (kJ/mol)
2-oxopropyl,CC(=O)Cc1ncccc1O,CC(=O)Cc1nc[c]cc1O + [H],473.1
cyclopropyl,Oc1cccnc1C1CC1,Oc1c[c]cnc1C1CC1 + [H],474.2
diazomethyl,[N-]=[N+]=Cc1ncccc1O,[N-]=[N+]=Cc1nc[c]cc1O + [H],476.4
chloro,Oc1cccnc1Cl,Oc1c[c]cnc1Cl + [H],476.6
amino,Nc1ncccc1O,Nc1nc[c]cc1O + [H],477.8